# Calculated effects of one substituent (isolated molecules, 298.15 K, ±0.6 kcal/mol)

## Addition of hydrogen cyanide to the carbonyl group with C#N

| substituent | molecule | product | reaction enthalpy (kcal/mol) |
| --- | --- | --- | --- |
| dimethylamino | CN(C)CC(=O)CCO | CN(C)CC(O)(C#N)CCO | -12.9 |
| 2-thienyl | O=C(CCO)Cc1cccs1 | N#CC(O)(CCO)Cc1cccs1 | -12.6 |
| vinyl | C=CCC(=O)CCO | C=CCC(O)(C#N)CCO | -12.4 |
| dihydroxyboryl | O=C(CCO)CB(O)O | N#CC(O)(CCO)CB(O)O | -12.0 |
| carbamoyl | NC(=O)CC(=O)CCO | N#CC(O)(CCO)CC(N)=O | -11.4 |
| H | CC(=O)CCO | CC(O)(C#N)CCO | -11.3 |
| methyl | CCC(=O)CCO | CCC(O)(C#N)CCO | -10.9 |
| fluoro | O=C(CF)CCO | N#CC(O)(CF)CCO | -10.9 |
| isopropyl | CC(C)CC(=O)CCO | CC(C)CC(O)(C#N)CCO | -10.2 |
| cyanomethyl | N#CCCC(=O)CCO | N#CCCC(O)(C#N)CCO | -9.9 |
| trifluoromethyl | O=C(CCO)CC(F)(F)F | N#CC(O)(CCO)CC(F)(F)F | -9.9 |
| bromo | O=C(CBr)CCO | N#CC(O)(CBr)CCO | -9.6 |
| methylsulfinyl | CS(=O)CC(=O)CCO | CS(=O)CC(O)(C#N)CCO | -9.5 |
| 4-cyanophenyl | N#Cc1ccc(CC(=O)CCO)cc1 | N#Cc1ccc(CC(O)(C#N)CCO)cc1 | -9.4 |
| difluoromethyl | O=C(CCO)CC(F)F | N#CC(O)(CCO)CC(F)F | -8.8 |

## Deprotonation enthalpy

| substituent | molecule | product | deprotonation enthalpy (kcal/mol) |
| --- | --- | --- | --- |
| acetamido | CC(=O)NCC(CO)C(C)C | CC(=O)NCC(C[O-])C(C)C | 356.1 |
| 4-cyanophenyl | CC(C)C(CO)Cc1ccc(C#N)cc1 | CC(C)C(C[O-])Cc1ccc(C#N)cc1 | 359.4 |
| 2-thienyl | CC(C)C(CO)Cc1cccs1 | CC(C)C(C[O-])Cc1cccs1 | 367.6 |
| dimethylphosphino | CC(C)C(CO)CP(C)C | CC(C)C(C[O-])CP(C)C | 368.3 |
| fluoro | CC(C)C(CO)CF | CC(C)C(C[O-])CF | 368.7 |
| 4-methylphenyl | Cc1ccc(CC(CO)C(C)C)cc1 | Cc1ccc(CC(C[O-])C(C)C)cc1 | 368.8 |
| acetoxy | CC(=O)OCC(CO)C(C)C | CC(=O)OCC(C[O-])C(C)C | 371.5 |
| H | CC(C)C(C)CO | CC(C)C(C)C[O-] | 374.1 |
| dimethylamino | CC(C)C(CO)CN(C)C | CC(C)C(C[O-])CN(C)C | 375.0 |

| substituent | molecule | product | deprotonation enthalpy (kcal/mol) |
| --- | --- | --- | --- |
| nitro | CC(=O)CC(=O)c1cccc([N+](=O)[O-])c1 | CC(=O)[CH-]C(=O)c1cccc([N+](=O)[O-])c1 | 329.1 |
| cyano | CC(=O)CC(=O)c1cccc(C#N)c1 | CC(=O)[CH-]C(=O)c1cccc(C#N)c1 | 329.3 |
| methylsulfonyl | CC(=O)CC(=O)c1cccc(S(C)(=O)=O)c1 | CC(=O)[CH-]C(=O)c1cccc(S(C)(=O)=O)c1 | 330.4 |
| formyl | CC(=O)CC(=O)c1cccc(C=O)c1 | CC(=O)[CH-]C(=O)c1cccc(C=O)c1 | 331.6 |
| trifluoromethyl | CC(=O)CC(=O)c1cccc(C(F)(F)F)c1 | CC(=O)[CH-]C(=O)c1cccc(C(F)(F)F)c1 | 331.7 |
| acetyl | CC(=O)CC(=O)c1cccc(C(C)=O)c1 | CC(=O)[CH-]C(=O)c1cccc(C(C)=O)c1 | 332.9 |
| bromo | CC(=O)CC(=O)c1cccc(Br)c1 | CC(=O)[CH-]C(=O)c1cccc(Br)c1 | 333.2 |
| carboxy | CC(=O)CC(=O)c1cccc(C(=O)O)c1 | CC(=O)[CH-]C(=O)c1cccc(C(=O)O)c1 | 333.4 |
| carbamoyl | CC(=O)CC(=O)c1cccc(C(N)=O)c1 | CC(=O)[CH-]C(=O)c1cccc(C(N)=O)c1 | 333.4 |
| chloro | CC(=O)CC(=O)c1cccc(Cl)c1 | CC(=O)[CH-]C(=O)c1cccc(Cl)c1 | 333.6 |
| methoxycarbonyl | COC(=O)c1cccc(C(=O)CC(C)=O)c1 | COC(=O)c1cccc(C(=O)[CH-]C(C)=O)c1 | 334.3 |
| fluoro | CC(=O)CC(=O)c1cccc(F)c1 | CC(=O)[CH-]C(=O)c1cccc(F)c1 | 334.6 |
| mercapto | CC(=O)CC(=O)c1cccc(S)c1 | CC(=O)[CH-]C(=O)c1cccc(S)c1 | 334.9 |
| ethynyl | C#Cc1cccc(C(=O)CC(C)=O)c1 | C#Cc1cccc(C(=O)[CH-]C(C)=O)c1 | 334.9 |
| acetamido | CC(=O)CC(=O)c1cccc(NC(C)=O)c1 | CC(=O)[CH-]C(=O)c1cccc(NC(C)=O)c1 | 335.0 |
| hydroxymethyl | CC(=O)CC(=O)c1cccc(CO)c1 | CC(=O)[CH-]C(=O)c1cccc(CO)c1 | 335.4 |
| acetoxy | CC(=O)CC(=O)c1cccc(OC(C)=O)c1 | CC(=O)[CH-]C(=O)c1cccc(OC(C)=O)c1 | 335.7 |
| hydroxy | CC(=O)CC(=O)c1cccc(O)c1 | CC(=O)[CH-]C(=O)c1cccc(O)c1 | 336.7 |
| phenyl | CC(=O)CC(=O)c1cccc(-c2ccccc2)c1 | CC(=O)[CH-]C(=O)c1cccc(-c2ccccc2)c1 | 336.7 |
| aminomethyl | CC(=O)CC(=O)c1cccc(CN)c1 | CC(=O)[CH-]C(=O)c1cccc(CN)c1 | 336.7 |
| methylthio | CSc1cccc(C(=O)CC(C)=O)c1 | CSc1cccc(C(=O)[CH-]C(C)=O)c1 | 336.9 |
| vinyl | C=Cc1cccc(C(=O)CC(C)=O)c1 | C=Cc1cccc(C(=O)[CH-]C(C)=O)c1 | 336.9 |
| methoxy | COc1cccc(C(=O)CC(C)=O)c1 | COc1cccc(C(=O)[CH-]C(C)=O)c1 | 337.2 |
| H | CC(=O)CC(=O)c1ccccc1 | CC(=O)[CH-]C(=O)c1ccccc1 | 337.6 |
| isopropyl | CC(=O)CC(=O)c1cccc(C(C)C)c1 | CC(=O)[CH-]C(=O)c1cccc(C(C)C)c1 | 338.2 |
| tert-butyl | CC(=O)CC(=O)c1cccc(C(C)(C)C)c1 | CC(=O)[CH-]C(=O)c1cccc(C(C)(C)C)c1 | 338.2 |
| methyl | CC(=O)CC(=O)c1cccc(C)c1 | CC(=O)[CH-]C(=O)c1cccc(C)c1 | 338.2 |
| ethyl | CCc1cccc(C(=O)CC(C)=O)c1 | CCc1cccc(C(=O)[CH-]C(C)=O)c1 | 338.3 |
| cyclopropyl | CC(=O)CC(=O)c1cccc(C2CC2)c1 | CC(=O)[CH-]C(=O)c1cccc(C2CC2)c1 | 338.4 |
| amino | CC(=O)CC(=O)c1cccc(N)c1 | CC(=O)[CH-]C(=O)c1cccc(N)c1 | 339.2 |
| dimethylamino | CC(=O)CC(=O)c1cccc(N(C)C)c1 | CC(=O)[CH-]C(=O)c1cccc(N(C)C)c1 | 339.2 |